Calculated reaction energies (gas phase, 298.15 K, machine-learned potential, ±0.7 kcal/mol)

reaction: reaction enthalpy (kcal/mol); Gibbs energy of reaction (kcal/mol); log10 K
- CN(C)c1cncnn1 + ClCl → CN(C)c1nncnc1Cl + Cl: -27.7; -26.5; 19.4
- CN(C)c1cncnn1 + O[N+](=O)[O-] → CN(C)c1cnc([N+](=O)[O-])nn1 + O: -23.8; -22.9; 16.8
- CN(C)c1cncnn1 + ClCl → CN(C)c1cnc(Cl)nn1 + Cl: -28.1; -27.7; 20.3
- CN(C)c1cncnn1 + O[N+](=O)[O-] → CN(C)c1nncnc1[N+](=O)[O-] + O: -22.4; -20.9; 15.3